Calculated conformers of CC(C)[C@@H]1S[C@H](O[C@@H]2CCCN(C)C2)C[C@H]([N+](=O)[O-])S1 (gas phase, atoms numbered as in the SMILES, hydrogens last, machine-learned potential, ±0.1 kcal/mol):

| conformer | shape | relative energy (kcal/mol) |
| --- | --- | --- |
| 1 | C1-C2-C4-S5 67°; S5-C6-O7-C8 79°; C6-O7-C8-C9 -151°; C15-C16-N17-O18 -106°; C2 on C4 equatorial; O7 on C6 equatorial; N17 on C16 equatorial; O7 on C8 equatorial; C13 on N12 axial | 0.00 |
| 2 | C1-C2-C4-S5 61°; S5-C6-O7-C8 92°; C6-O7-C8-C9 84°; C15-C16-N17-O18 33° | 1.06 |
| 3 | C1-C2-C4-S5 65°; S5-C6-O7-C8 97°; C6-O7-C8-C9 -74°; C15-C16-N17-O18 70°; C2 on C4 equatorial; O7 on C6 equatorial; N17 on C16 equatorial; O7 on C8 equatorial; C13 on N12 axial | 1.16 |
| 4 | C1-C2-C4-S5 177°; S5-C6-O7-C8 102°; C6-O7-C8-C9 -68°; C15-C16-N17-O18 -106°; C2 on C4 equatorial; O7 on C6 equatorial; N17 on C16 equatorial; O7 on C8 equatorial; C13 on N12 axial | 1.63 |
| 5 | C1-C2-C4-S5 66°; S5-C6-O7-C8 150°; C6-O7-C8-C9 -86°; C15-C16-N17-O18 84° | 1.66 |